**Conformers (calculated, gas phase, atoms numbered as in the SMILES, hydrogens last, ±0.1 kcal/mol)**

**CC(=O)SCC(F)(F)F**

conformer  shape                                                  ΔE (kcal/mol)
1          C1-C2-S4-C5 -174°; C2-S4-C5-C6 98°; S4-C5-C6-F7 62°    0.00
2          C1-C2-S4-C5 175°; C2-S4-C5-C6 -100°; S4-C5-C6-F7 -62°  0.04
3          C1-C2-S4-C5 178°; C2-S4-C5-C6 -100°; S4-C5-C6-F7 -62°  0.17
4          C1-C2-S4-C5 -177°; C2-S4-C5-C6 175°; S4-C5-C6-F7 -61°  1.56

**CC(=O)SCC1CCC1**

conformer  shape                                                   ΔE (kcal/mol)
1          C1-C2-S4-C5 -179°; C2-S4-C5-C6 -83°; S4-C5-C6-C7 -172°  0.00
2          C1-C2-S4-C5 178°; C2-S4-C5-C6 -80°; S4-C5-C6-C7 -171°   0.15
3          C1-C2-S4-C5 -179°; C2-S4-C5-C6 96°; S4-C5-C6-C7 -71°    0.32
4          C1-C2-S4-C5 -180°; C2-S4-C5-C6 93°; S4-C5-C6-C7 -53°    0.59

**CC(=O)SCCO**

conformer  shape                                                                                                   ΔE (kcal/mol)
1          C1-C2-S4-C5 177°; C2-S4-C5-C6 87°; S4-C5-C6-O7 -58°; C5-C6-O7-H15 -33°; hydrogen bond O7-H···O3 2.07 Å  0.00
2          C1-C2-S4-C5 178°; C2-S4-C5-C6 83°; S4-C5-C6-O7 62°; C5-C6-O7-H15 -64°                                   0.30
3          C1-C2-S4-C5 -180°; C2-S4-C5-C6 81°; S4-C5-C6-O7 -179°; C5-C6-O7-H15 72°                                 1.00
4          C1-C2-S4-C5 -179°; C2-S4-C5-C6 -82°; S4-C5-C6-O7 -176°; C5-C6-O7-H15 -171°                              1.70
5          C1-C2-S4-C5 -179°; C2-S4-C5-C6 -84°; S4-C5-C6-O7 -68°; C5-C6-O7-H15 168°                                1.76

**CC(=O)SCCl**

conformer  shape                                 ΔE (kcal/mol)
1          C1-C2-S4-C5 -174°; C2-S4-C5-Cl6 88°   0.00
2          C1-C2-S4-C5 -180°; C2-S4-C5-Cl6 179°  1.70
3          C1-C2-S4-C5 3°; C2-S4-C5-Cl6 79°      3.63